Bonds broken and formed, calculated (isolated molecules, 298.15 K, bond dissociation enthalpies in kJ/mol, from a machine-learned potential, ±2 kJ/mol):

O=C(O)CC#CCC(F)(F)F + Cl → FC(F)(F)CC#CCCl + O=CO
Broken: C-C in O=C(O)CC#CCC(F)(F)F 332.1, Cl-H in Cl 431.1
Formed: C-Cl in FC(F)(F)CC#CCCl 292.4, C-H in O=CO 411.6
ΔH = 763.2 - 704.0 = 59.2 kJ/mol

O=[N+]([O-])CC#CCC1CC1 + Cl → ClC1CC1 + CC#CC[N+](=O)[O-]
Broken: C-C in O=[N+]([O-])CC#CCC1CC1 369.0, Cl-H in Cl 431.1
Formed: C-Cl in ClC1CC1 383.8, C-H in CC#CC[N+](=O)[O-] 384.7
ΔH = 800.1 - 768.5 = 31.6 kJ/mol